**Conformers, computed (gas phase, atoms numbered as in the SMILES, hydrogens last, ±0.4 kJ/mol)**

COC(=O)CSCC(F)(F)F

conformer: shape | ΔE (kJ/mol)
1: C1-O2-C3-O4 -1°; O2-C3-C5-S6 163°; C3-C5-S6-C7 65°; C5-S6-C7-C8 79°; S6-C7-C8-F9 -62° | 0.0
2: C1-O2-C3-O4 2°; O2-C3-C5-S6 80°; C3-C5-S6-C7 -80°; C5-S6-C7-C8 -84°; S6-C7-C8-F9 -60° | 1.4
3: C1-O2-C3-O4 -2°; O2-C3-C5-S6 -97°; C3-C5-S6-C7 -66°; C5-S6-C7-C8 -162°; S6-C7-C8-F9 -175° | 6.9

CC#C[C@@H]1C=C[C@H](CCl)C=C1

1: C6-C7-C8-Cl9 65° | 0.0
2: C6-C7-C8-Cl9 -63° | 4.0

O=C(CO)OC(=O)Cc1ccc(Cl)cc1

1: O1-C2-C3-O4 -3°; C2-C3-O4-H18 3°; O1-C2-O5-C6 -19°; C2-O5-C6-O7 139°; O5-C6-C8-C9 -40°; hydrogen bond O4-H···O1 2.12 Å | 0.0
2: O1-C2-C3-O4 6°; C2-C3-O4-H18 -6°; O1-C2-O5-C6 175°; C2-O5-C6-O7 -10°; O5-C6-C8-C9 -76°; hydrogen bond O4-H···O1 2.05 Å | 4.0
3: O1-C2-C3-O4 14°; C2-C3-O4-H18 -18°; O1-C2-O5-C6 164°; C2-O5-C6-O7 -17°; O5-C6-C8-C9 -77°; hydrogen bond O4-H···O1 2.10 Å | 4.2
4: O1-C2-C3-O4 12°; C2-C3-O4-H18 -14°; O1-C2-O5-C6 165°; C2-O5-C6-O7 -14°; O5-C6-C8-C9 -80°; hydrogen bond O4-H···O1 2.09 Å | 4.2
5: O1-C2-C3-O4 165°; C2-C3-O4-H18 85°; O1-C2-O5-C6 133°; C2-O5-C6-O7 -10°; O5-C6-C8-C9 -175°; hydrogen bond O4-H···O7 2.17 Å | 6.7

Oc1nc2ccc(-c3ccccc3)cc2[nH]1

1: H17-O1-C2-N3 0°; C6-C7-C8-C9 141° | 0.0
2: H17-O1-C2-N3 -178°; C6-C7-C8-C9 39° | 28.3